Conformers (computed, isolated molecules, atoms numbered as in the SMILES, hydrogens last, ±0.4 kJ/mol)

**O=C(O)N(O)[C@@H]1C[C@@H](Br)CC[C@H](B(O)O)C1**

conformer,shape,energy above the lowest (kJ/mol)
1,O1-C2-O3-H17 0°; O1-C2-N4-O5 158°; C2-N4-O5-H18 103°; C2-N4-C6-C7 -161°; C11-C12-B13-O14 -173°,0.0
2,O1-C2-O3-H17 -173°; O1-C2-N4-O5 163°; C2-N4-O5-H18 129°; C2-N4-C6-C7 55°; C11-C12-B13-O14 -127°; hydrogen bond O3-H···O5 1.89 Å,6.2
3,O1-C2-O3-H17 -2°; O1-C2-N4-O5 -12°; C2-N4-O5-H18 8°; C2-N4-C6-C7 -164°; C11-C12-B13-O14 159°; hydrogen bond O5-H···O1 1.95 Å,8.2
4,O1-C2-O3-H17 0°; O1-C2-N4-O5 161°; C2-N4-O5-H18 102°; C2-N4-C6-C7 -159°; C11-C12-B13-O14 -108°,12.0
5,O1-C2-O3-H17 0°; O1-C2-N4-O5 161°; C2-N4-O5-H18 101°; C2-N4-C6-C7 -158°; C11-C12-B13-O14 -174°,12.6

**O=C(O)N(O)[C@@H]1C[C@H](Br)CC[C@@H](B(O)O)C1**

conformer,shape,energy above the lowest (kJ/mol)
1,O1-C2-O3-H17 -2°; O1-C2-N4-O5 -13°; C2-N4-O5-H18 10°; C2-N4-C6-C7 -163°; C11-C12-B13-O14 -28°; hydrogen bond O5-H···O1 1.95 Å,0.0
2,O1-C2-O3-H17 -2°; O1-C2-N4-O5 -12°; C2-N4-O5-H18 9°; C2-N4-C6-C7 -162°; C11-C12-B13-O14 -176°; hydrogen bond O5-H···O1 1.95 Å,1.1
3,O1-C2-O3-H17 0°; O1-C2-N4-O5 160°; C2-N4-O5-H18 100°; C2-N4-C6-C7 -158°; C11-C12-B13-O14 68°,7.5
4,O1-C2-O3-H17 173°; O1-C2-N4-O5 -162°; C2-N4-O5-H18 -126°; C2-N4-C6-C7 72°; C11-C12-B13-O14 116°; hydrogen bond O3-H···O5 1.92 Å; hydrogen bond O14-H···O5 2.06 Å,7.6
5,O1-C2-O3-H17 0°; O1-C2-N4-O5 -160°; C2-N4-O5-H18 -81°; C2-N4-C6-C7 -69°; C11-C12-B13-O14 37°,10.2

**C[C@@H]1NCC[C@@H]1Cc1cccc2ccccc12**

conformer,shape,energy above the lowest (kJ/mol)
1,C5-C6-C7-C8 62°; C6-C7-C8-C9 -103°,0.0
2,C5-C6-C7-C8 64°; C6-C7-C8-C9 -103°,0.8
3,C5-C6-C7-C8 173°; C6-C7-C8-C9 105°,1.7
4,C5-C6-C7-C8 64°; C6-C7-C8-C9 12°,3.1
5,C5-C6-C7-C8 66°; C6-C7-C8-C9 85°,4.7

**COc1ccc(C#CCC(C)(C)C)cc1**

conformer,shape,energy above the lowest (kJ/mol)
1,C1-O2-C3-C4 179°; C8-C9-C10-C11 -61°,0.0
2,C1-O2-C3-C4 -179°; C8-C9-C10-C11 -180°,0.3
3,C1-O2-C3-C4 0°; C8-C9-C10-C11 -61°,0.4

**CSCNc1cccc(C(N)=O)c1**

conformer,shape,energy above the lowest (kJ/mol)
1,C1-S2-C3-N4 61°; S2-C3-N4-C5 61°; C3-N4-C5-C6 20°; C8-C9-C10-N11 19°; C9-C10-N11-H23 171°,0.0
2,C1-S2-C3-N4 57°; S2-C3-N4-C5 59°; C3-N4-C5-C6 -166°; C8-C9-C10-N11 156°; C9-C10-N11-H23 -171°,0.3
3,C1-S2-C3-N4 60°; S2-C3-N4-C5 61°; C3-N4-C5-C6 20°; C8-C9-C10-N11 -17°; C9-C10-N11-H23 -172°,0.4
4,C1-S2-C3-N4 71°; S2-C3-N4-C5 175°; C3-N4-C5-C6 -163°; C8-C9-C10-N11 -19°; C9-C10-N11-H23 -171°,2.4
5,C1-S2-C3-N4 -59°; S2-C3-N4-C5 -81°; C3-N4-C5-C6 -165°; C8-C9-C10-N11 -159°; C9-C10-N11-H23 20°,2.7

**CC(=O)CC(=C=O)Cc1ccc(Cl)cc1**

conformer,shape,energy above the lowest (kJ/mol)
1,C1-C2-C4-C5 90°; C2-C4-C5-C6 -113°; C4-C5-C8-C9 63°; C5-C8-C9-C10 79°,0.0
2,C1-C2-C4-C5 -167°; C2-C4-C5-C6 -125°; C4-C5-C8-C9 45°; C5-C8-C9-C10 71°,0.2
3,C1-C2-C4-C5 -166°; C2-C4-C5-C6 -127°; C4-C5-C8-C9 45°; C5-C8-C9-C10 69°,0.2
4,C1-C2-C4-C5 134°; C2-C4-C5-C6 80°; C4-C5-C8-C9 50°; C5-C8-C9-C10 59°,2.5